Computed reaction enthalpies from bond strengths (isolated molecules, 298.15 K, bond dissociation enthalpies in kJ/mol, ±1.8 kJ/mol)

CCCOOC + Cl -> COOCC(C)Cl + [H][H]
Broken: C-H in CCCOOC 415.8, Cl-H in Cl 431.1
Formed: C-Cl in COOCC(C)Cl 358.7, H-H in [H][H] 435.4
ΔH = 846.9 - 794.1 = 52.8 kJ/mol

CCCS(C)=O + Cl -> CCCl + CS(C)=O
Broken: C-C in CCCS(C)=O 373.3, Cl-H in Cl 431.1
Formed: C-Cl in CCCl 354.2, C-H in CS(C)=O 424.5
ΔH = 804.4 - 778.7 = 25.7 kJ/mol